Computed enthalpies of homolysis (isolated molecules, 298.15 K, some bonds left out, machine-learned potential, ±0.03 eV)

**Cn1cc(NOC(CO)NS(=O)(=O)c2nnsn2)nc1Br**

bond: radicals formed | enthalpy of homolysis (eV)
- N-O: Cn1cc([NH])nc1Br + [O]C(CO)NS(=O)(=O)c1nnsn1 | 1.912
- C-O: Cn1cc(N[O])nc1Br + O=S(=O)(N[CH]CO)c1nnsn1 | 2.449
- C-N: [CH3] + O=S(=O)(NC(CO)ONC1=C[N]C(Br)=N1)c1nnsn1 | 3.000
- N-H: Cn1cc([N]OC(CO)NS(=O)(=O)c2nnsn2)nc1Br + [H] | 3.288
- C-S: Cn1cc(NOC(CO)N[S](=O)=O)nc1Br + [c]1nnsn1 | 3.549
- N-S: Cn1cc(NOC([NH])CO)nc1Br + O=[S](=O)c1nnsn1 | 3.580
- C-Br: Cn1[c]nc(NOC(CO)NS(=O)(=O)c2nnsn2)c1 + [Br] | 3.703
- C-N: Cn1c[c]nc1Br + [NH]OC(CO)NS(=O)(=O)c1nnsn1 | 4.121
- C-H: [CH2]n1cc(NOC(CO)NS(=O)(=O)c2nnsn2)nc1Br + [H] | 4.140
- N-H: Cn1cc(NOC(CO)[N]S(=O)(=O)c2nnsn2)nc1Br + [H] | 4.198
- C-O: [CH2]C(NS(=O)(=O)c1nnsn1)ONc1cn(C)c(Br)n1 + [OH] | 4.206
- C-H: Cn1cc(NOC([CH]O)NS(=O)(=O)c2nnsn2)nc1Br + [H] | 4.242
- C-H: Cn1cc(NO[C](CO)NS(=O)(=O)c2nnsn2)nc1Br + [H] | 4.273
- C-N: Cn1cc(NO[CH]CO)nc1Br + [NH]S(=O)(=O)c1nnsn1 | 4.322
- O-H: Cn1cc(NOC(C[O])NS(=O)(=O)c2nnsn2)nc1Br + [H] | 4.622
- C-H: Cn1[c]c(NOC(CO)NS(=O)(=O)c2nnsn2)nc1Br + [H] | 4.786

**Cn1cc(OC(F)(F)F)c(S)c1CCCc1cncs1**

- C-O: Cn1cc([O])c(S)c1CCCc1cncs1 + F[C](F)F | 3.084
- C-N: [CH3] + FC(F)(F)OC1=C[N]C(CCCc2cncs2)=C1S | 3.176
- S-H: Cn1cc(OC(F)(F)F)c([S])c1CCCc1cncs1 + [H] | 3.237
- C-C: [CH2]c1c(S)c(OC(F)(F)F)cn1C + [CH2]Cc1cncs1 | 3.314
- C-C: [CH2]Cc1c(S)c(OC(F)(F)F)cn1C + [CH2]c1cncs1 | 3.361
- C-H: Cn1cc(OC(F)(F)F)c(S)c1CC[CH]c1cncs1 + [H] | 3.709
- C-H: Cn1cc(OC(F)(F)F)c(S)c1[CH]CCc1cncs1 + [H] | 3.758
- C-H: [CH2]n1cc(OC(F)(F)F)c(S)c1CCCc1cncs1 + [H] | 4.102
- C-S: Cn1cc(OC(F)(F)F)[c]c1CCCc1cncs1 + [SH] | 4.140
- C-H: Cn1cc(OC(F)(F)F)c(S)c1C[CH]Cc1cncs1 + [H] | 4.251
- C-C: [CH2]CCc1c(S)c(OC(F)(F)F)cn1C + [c]1cncs1 | 4.776
- C-H: Cn1cc(OC(F)(F)F)c(S)c1CCCc1cn[c]s1 + [H] | 4.812
- C-H: Cn1cc(OC(F)(F)F)c(S)c1CCCc1[c]ncs1 + [H] | 4.916
- C-C: Cn1[c]c(S)c(OC(F)(F)F)c1 + [CH2]CCc1cncs1 | 4.957
- C-O: Cn1c[c]c(S)c1CCCc1cncs1 + [O]C(F)(F)F | 4.991
- C-H: Cn1[c]c(OC(F)(F)F)c(S)c1CCCc1cncs1 + [H] | 5.247
- C-F: Cn1cc(O[C](F)F)c(S)c1CCCc1cncs1 + [F] | 5.562

**Cn1cc(OC(F)(F)F)cc1P(C)COc1ccccc1**

- C-O: [CH2]P(C)c1cc(OC(F)(F)F)cn1C + [O]c1ccccc1 | 2.720
- C-P: C[P]c1cc(OC(F)(F)F)cn1C + [CH2]Oc1ccccc1 | 2.821
- C-P: Cn1cc(OC(F)(F)F)cc1[P]COc1ccccc1 + [CH3] | 3.128
- C-N: [CH3] + CP(COc1ccccc1)C1=CC(OC(F)(F)F)=C[N]1 | 3.321
- C-O: Cn1cc([O])cc1P(C)COc1ccccc1 + F[C](F)F | 3.325
- C-H: Cn1cc(OC(F)(F)F)cc1P(C)[CH]Oc1ccccc1 + [H] | 4.028
- C-H: [CH2]n1cc(OC(F)(F)F)cc1P(C)COc1ccccc1 + [H] | 4.143
- C-O: Cn1cc(OC(F)(F)F)cc1P(C)C[O] + [c]1ccccc1 | 4.161
- C-P: Cn1[c]cc(OC(F)(F)F)c1 + C[P]COc1ccccc1 | 4.227
- C-H: [CH2]P(COc1ccccc1)c1cc(OC(F)(F)F)cn1C + [H] | 4.249
- C-H: Cn1cc(OC(F)(F)F)cc1P(C)COc1[c]cccc1 + [H] | 4.878
- C-H: Cn1cc(OC(F)(F)F)cc1P(C)COc1c[c]ccc1 + [H] | 4.879
- C-H: Cn1cc(OC(F)(F)F)cc1P(C)COc1cc[c]cc1 + [H] | 4.928
- C-O: Cn1c[c]cc1P(C)COc1ccccc1 + [O]C(F)(F)F | 4.985
- C-H: Cn1cc(OC(F)(F)F)[c]c1P(C)COc1ccccc1 + [H] | 5.212
- C-H: Cn1[c]c(OC(F)(F)F)cc1P(C)COc1ccccc1 + [H] | 5.259
- C-F: Cn1cc(O[C](F)F)cc1P(C)COc1ccccc1 + [F] | 5.570

**Cn1cc([N+](=O)[O-])c(Cl)n1**

- C-H: [CH2]n1cc([N+](=O)[O-])c(Cl)n1 + [H] | 4.142
- C-N: [CH3] + O=[N+]([O-])C1=C[N]N=C1Cl | 4.160
- C-Cl: Cn1cc([N+](=O)[O-])[c]n1 + [Cl] | 4.282
- C-H: Cn1[c]c([N+](=O)[O-])c(Cl)n1 + [H] | 5.263

**Cn1ccc(B(O)O)n1**

- C-H: [CH2]n1ccc(B(O)O)n1 + [H] | 4.079
- C-N: [CH3] + OB(O)C1=N[N]C=C1 | 4.120
- O-H: Cn1ccc(B([O])O)n1 + [H] | 5.080
- C-H: Cn1[c]cc(B(O)O)n1 + [H] | 5.169
- C-H: Cn1c[c]c(B(O)O)n1 + [H] | 5.234
- C-B: Cn1cc[c]n1 + O[B]O | 5.480
- B-O: Cn1ccc([B]O)n1 + [OH] | 6.569

**Cn1ccc(B(O)OP(C)C)n1**

- C-P: C[P]OB(O)c1ccn(C)n1 + [CH3] | 3.173
- C-H: [CH2]n1ccc(B(O)OP(C)C)n1 + [H] | 4.079
- C-N: [CH3] + CP(C)OB(O)C1=N[N]C=C1 | 4.118
- O-P: Cn1ccc(B([O])O)n1 + C[P]C | 4.135
- C-H: [CH2]P(C)OB(O)c1ccn(C)n1 + [H] | 4.285
- B-O: Cn1ccc([B]O)n1 + CP(C)[O] | 4.751
- O-H: Cn1ccc(B([O])OP(C)C)n1 + [H] | 5.076
- C-H: Cn1[c]cc(B(O)OP(C)C)n1 + [H] | 5.170
- C-H: Cn1c[c]c(B(O)OP(C)C)n1 + [H] | 5.240
- C-B: Cn1cc[c]n1 + CP(C)O[B]O | 5.421
- B-O: Cn1ccc([B]OP(C)C)n1 + [OH] | 6.518

**Cn1ccc(C(=O)O)n1**

- C-H: [CH2]n1ccc(C(=O)O)n1 + [H] | 4.110
- C-N: [CH3] + O=C(O)C1=N[N]C=C1 | 4.244
- C-O: Cn1ccc([C]=O)n1 + [OH] | 4.749
- O-H: Cn1ccc(C([O])=O)n1 + [H] | 4.788
- C-C: Cn1cc[c]n1 + O=[C]O | 4.822
- C-H: Cn1[c]cc(C(=O)O)n1 + [H] | 5.203
- C-H: Cn1c[c]c(C(=O)O)n1 + [H] | 5.315

**Cn1ccc(CCCC2CCC3NCCCCCC3C2)c1**

- C-C: [CH2]c1ccn(C)c1 + [CH2]CC1CCC2NCCCCCC2C1 | 3.395
- C-N: [CH3] + C1=CC(CCCC2CCC3NCCCCCC3C2)=C[N]1 | 3.401
- C-H: Cn1ccc([CH]CCC2CCC3NCCCCCC3C2)c1 + [H] | 3.787
- C-C: [CH2]CCc1ccn(C)c1 + [CH]1CCC2NCCCCCC2C1 | 3.812
- C-C: [CH2]Cc1ccn(C)c1 + [CH2]C1CCC2NCCCCCC2C1 | 3.880
- C-H: Cn1ccc(CCCC2CCC3N[CH]CCCCC3C2)c1 + [H] | 3.993
- N-H: Cn1ccc(CCCC2CCC3[N]CCCCCC3C2)c1 + [H] | 4.018
- C-H: Cn1ccc(CCCC2CCC3NCCCCC[C]3C2)c1 + [H] | 4.047
- C-H: Cn1ccc(CCCC2CCC3NCCCC[CH]C3C2)c1 + [H] | 4.061
- C-H: [CH2]n1ccc(CCCC2CCC3NCCCCCC3C2)c1 + [H] | 4.066
- C-H: Cn1ccc(CCCC2CCC3NCC[CH]CCC3C2)c1 + [H] | 4.071
- C-H: Cn1ccc(CCCC2CC[C]3NCCCCCC3C2)c1 + [H] | 4.095
- C-H: Cn1ccc(CCCC2CCC3NCCC[CH]CC3C2)c1 + [H] | 4.115
- C-H: Cn1ccc(CCCC2CCC3NC[CH]CCCC3C2)c1 + [H] | 4.145
- C-H: Cn1ccc(CCC[C]2CCC3NCCCCCC3C2)c1 + [H] | 4.165
- C-H: Cn1ccc(CC[CH]C2CCC3NCCCCCC3C2)c1 + [H] | 4.200
- C-H: Cn1ccc(C[CH]CC2CCC3NCCCCCC3C2)c1 + [H] | 4.221
- C-H: Cn1ccc(CCCC2[CH]CC3NCCCCCC3C2)c1 + [H] | 4.288
- C-H: Cn1ccc(CCCC2[CH]C3CCCCCNC3CC2)c1 + [H] | 4.308
- C-H: Cn1ccc(CCCC2C[CH]C3NCCCCCC3C2)c1 + [H] | 4.327
- C-C: Cn1c[c]cc1 + [CH2]CCC1CCC2NCCCCCC2C1 | 4.806
- C-H: Cn1[c]cc(CCCC2CCC3NCCCCCC3C2)c1 + [H] | 5.174
- C-H: Cn1c[c]c(CCCC2CCC3NCCCCCC3C2)c1 + [H] | 5.198
- C-H: Cn1[c]c(CCCC2CCC3NCCCCCC3C2)cc1 + [H] | 5.202